**Calculated deprotonation enthalpies of CS(=O)(=O)OCC[N+](=O)[O-] (isolated molecules, 298.15 K, from a machine-learned potential, ±0.02 eV)**

| ion formed | atom | deprotonation enthalpy (eV) |
| --- | --- | --- |
| [CH2-]S(=O)(=O)OCC[N+](=O)[O-] | C | 15.310 |